Relaxed molecules: calculated positions (Å); atoms in no particular order

atom x y z
H1 2.729 1.188 -1.399
N2 2.783 1.015 -0.411
H3 0.119 -1.360 1.255
H4 -1.861 1.357 -2.355
C5 -4.190 -1.463 -0.917
H6 -3.721 -2.439 -1.053
H7 1.894 0.069 2.545
H8 -5.139 -1.441 -1.440
H9 0.420 1.856 -1.556
H10 -4.356 -1.283 0.147
N11 3.953 1.193 0.208
C12 4.724 0.875 2.457
C13 -0.129 1.031 -1.121
C14 -1.606 -1.022 0.036
N15 5.522 0.902 3.294
C16 0.443 0.270 -0.095
C17 3.700 0.818 1.464
O18 -3.404 -0.436 -1.491
C19 2.367 0.397 1.637
C20 1.795 0.538 0.389
C21 -1.411 0.769 -1.569
H22 -2.160 -1.824 0.496
C23 -2.158 -0.259 -0.991
C24 -0.312 -0.753 0.471

Bonds of each atom but hydrogen, with their lengths:
N2: H1 1.004, N11 1.336, C20 1.358
C5: H6 1.091, H8 1.084, H10 1.092, O18 1.415
N11: N2 1.336, C17 1.335
C12: N15 1.157, C17 1.428
C13: H9 1.082, C16 1.400, C21 1.383
C14: H22 1.078, C23 1.393, C24 1.391
N15: C12 1.157
C16: C13 1.400, C20 1.461, C24 1.392
C17: N11 1.335, C12 1.428, C19 1.409
O18: C5 1.415, C23 1.354
C19: H7 1.075, C17 1.409, C20 1.380
C20: N2 1.358, C16 1.461, C19 1.380
C21: H4 1.080, C13 1.383, C23 1.396
C23: C14 1.393, O18 1.354, C21 1.396
C24: H3 1.081, C14 1.391, C16 1.392

Triple bond: C12#N15
Aromatic bonds: N2:N11, N2:C20, N11:C17, C13:C16, C13:C21, C14:C23, C14:C24, C16:C24, C17:C19, C19:C20, C21:C23

SMILES: COc1ccc(-c2cc(C#N)n[nH]2)cc1

Atoms in the order of the SMILES: C5, O18, C23, C21, C13, C16, C20, C19, C17, C12, N15, N11, N2, C24, C14

---

atom x y z
C1 1.461 -0.418 2.438
O2 0.354 -0.243 1.652
C3 -3.795 0.307 -3.101
H4 -3.773 -1.035 -1.326
C5 -0.388 0.284 -3.164
H6 0.203 -0.672 4.144
H7 0.202 0.610 -4.007
C8 2.759 -0.397 1.940
C9 -0.210 0.161 -0.595
H10 -3.494 0.244 -4.136
H11 -2.496 -1.407 -2.564
H12 2.107 -1.058 5.693
H13 -4.820 0.602 -2.937
H14 1.221 1.277 0.522
H15 4.432 -1.002 4.832
C16 3.824 -0.604 2.814
C17 -0.154 0.957 -1.832
C18 0.519 0.452 0.480
C19 -2.751 0.764 -2.120
C20 3.600 -0.840 4.163
C21 -1.422 1.224 -2.617
H22 -0.596 -0.776 -3.138
H23 -1.449 2.197 -3.094
H24 -0.888 -0.681 -0.548
C25 -3.175 -0.677 -2.149
H26 2.936 -0.244 0.886
H27 -3.125 1.330 -1.275
C28 2.294 -0.872 4.645
H29 4.834 -0.586 2.428
C30 1.223 -0.659 3.789
H31 0.570 1.761 -1.823

Bonds of each atom but hydrogen, with their lengths:
C1: O2 1.369, C8 1.390, C30 1.393
O2: C1 1.369, C18 1.373
C3: H10 1.080, H13 1.079, C19 1.504, C25 1.503
C5: H7 1.079, C17 1.511, C21 1.501, H22 1.081
C8: C1 1.390, C16 1.393, H26 1.080
C9: C17 1.472, C18 1.331, H24 1.082
C16: C8 1.393, C20 1.388, H29 1.081
C17: C5 1.511, C9 1.472, C21 1.515, H31 1.082
C18: O2 1.373, C9 1.331, H14 1.084
C19: C3 1.504, C21 1.492, C25 1.502, H27 1.084
C20: H15 1.080, C16 1.388, C28 1.392
C21: C5 1.501, C17 1.515, C19 1.492, H23 1.084
C25: C3 1.503, H4 1.078, H11 1.080, C19 1.502
C28: H12 1.081, C20 1.392, C30 1.387
C30: C1 1.393, H6 1.080, C28 1.387

Double bond: C9=C18
Aromatic bonds: C1:C8, C1:C30, C8:C16, C16:C20, C20:C28, C28:C30

SMILES: C(=C\[C@H]1C[C@H]1C1CC1)/Oc1ccccc1

Atoms in the order of the SMILES: C18, C9, C17, C5, C21, C19, C3, C25, O2, C1, C30, C28, C20, C16, C8

---

atom x y z
C1 0.809 0.064 -0.390
C2 0.251 1.114 -1.155
O3 -1.288 0.510 0.195
N4 -0.981 1.412 -0.846
N5 -0.354 -1.143 1.476
H6 1.796 -0.352 -0.447
Cl7 1.039 1.982 -2.391
C8 -0.222 -0.261 0.438
H9 0.258 -1.939 1.430
H10 -1.307 -1.386 1.690

Bonds of each atom but hydrogen, with their lengths:
C1: C2 1.414, H6 1.073, C8 1.362
C2: C1 1.414, N4 1.305, Cl7 1.704
O3: N4 1.411, C8 1.338
N4: C2 1.305, O3 1.411
N5: C8 1.368, H9 1.005, H10 1.007
Cl7: C2 1.704
C8: C1 1.362, O3 1.338, N5 1.368

Aromatic bonds: C1:C2, C1:C8, C2:N4, O3:N4, O3:C8

SMILES: Nc1cc(Cl)no1

Atoms in the order of the SMILES: N5, C8, C1, C2, Cl7, N4, O3

---

atom x y z
H1 1.441 -0.785 2.264
H2 1.347 1.490 3.128
H3 -1.778 2.277 1.537
H4 2.016 0.289 0.993
C5 0.245 -1.824 -2.483
C6 0.323 2.377 1.476
O7 -0.256 -2.809 -4.561
C8 0.077 -0.545 0.690
O9 -1.075 -0.683 0.953
H10 1.183 2.888 1.054
H11 1.297 -1.719 -2.719
H12 -0.302 0.915 2.894
C13 -0.903 2.776 1.142
O14 -1.951 -2.519 -3.142
H15 -1.061 3.605 0.467
C16 0.607 1.214 2.376
C17 1.145 0.018 1.587
C18 -0.667 -2.431 -3.500
O19 0.645 -0.915 -0.521
N20 -0.291 -1.467 -1.386
H21 -2.043 -2.154 -2.248

Bonds of each atom but hydrogen, with their lengths:
C5: H11 1.083, C18 1.495, N20 1.272
C6: H10 1.086, C13 1.332, C16 1.498
O7: C18 1.199
C8: O9 1.190, C17 1.504, O19 1.388
O9: C8 1.190
C13: H3 1.082, C6 1.332, H15 1.081
O14: C18 1.336, H21 0.970
C16: H2 1.091, C6 1.498, H12 1.088, C17 1.530
C17: H1 1.091, H4 1.089, C8 1.504, C16 1.530
C18: C5 1.495, O7 1.199, O14 1.336
O19: C8 1.388, N20 1.389
N20: C5 1.272, O19 1.389

Double bonds: C5=N20, C6=C13, O7=C18, C8=O9

SMILES: C=CCCC(=O)O/N=C/C(=O)O

Atoms in the order of the SMILES: C13, C6, C16, C17, C8, O9, O19, N20, C5, C18, O7, O14

---

atom x y z
C1 2.520 -2.406 0.332
C2 -0.194 1.961 -0.682
C3 -1.546 1.970 -0.003
C4 -2.410 -1.386 0.904
H5 -3.724 -2.182 -0.631
H6 -1.420 2.344 1.014
C7 2.665 0.083 0.500
H8 -2.203 2.638 -0.550
H9 3.546 -2.472 -0.004
H10 2.712 0.573 1.476
O11 0.659 1.249 0.041
O12 -1.793 -0.189 1.096
C13 -3.134 -1.372 -0.240
H14 1.968 -3.330 0.427
S15 0.130 2.700 -2.097
C16 1.980 1.021 -0.473
H17 1.894 0.587 -1.469
C18 1.959 -1.232 0.619
H19 0.927 -1.194 0.949
C20 -2.956 -0.068 -0.804
C21 -2.138 0.605 0.044
H22 -2.245 -2.126 1.665
H23 3.689 -0.072 0.159
H24 2.493 1.979 -0.557
H25 -3.375 0.318 -1.716

Bonds of each atom but hydrogen, with their lengths:
C1: H9 1.082, H14 1.081, C18 1.332
C2: C3 1.513, O11 1.326, S15 1.629
C3: C2 1.513, H6 1.091, H8 1.085, C21 1.489
C4: O12 1.360, C13 1.354, H22 1.074
C7: H10 1.093, C16 1.515, C18 1.497, H23 1.090
O11: C2 1.326, C16 1.436
O12: C4 1.360, C21 1.362
C13: C4 1.354, H5 1.076, C20 1.432
S15: C2 1.629
C16: C7 1.515, O11 1.436, H17 1.090, H24 1.090
C18: C1 1.332, C7 1.497, H19 1.084
C20: C13 1.432, C21 1.357, H25 1.075
C21: C3 1.489, O12 1.362, C20 1.357

Double bonds: C1=C18, C2=S15
Aromatic bonds: C4:O12, C4:C13, O12:C21, C13:C20, C20:C21

SMILES: C=CCCOC(=S)Cc1ccco1

Atoms in the order of the SMILES: C1, C18, C7, C16, O11, C2, S15, C3, C21, C20, C13, C4, O12

---

atom x y z
H1 1.903 -1.238 2.515
H2 -1.930 0.733 0.041
C3 -1.231 0.292 -2.758
C4 -0.105 0.115 0.995
H5 -0.384 -1.735 0.609
H6 2.001 0.468 3.024
O7 -0.505 -1.171 1.384
H8 -0.311 0.762 1.846
F9 -1.776 1.553 -2.634
C10 -0.872 0.631 -0.218
H11 3.372 -0.293 2.196
O12 -0.463 -1.437 -1.378
C13 2.288 -0.254 2.262
S14 1.677 0.246 0.645
H15 -0.354 0.349 -3.401
H16 -1.969 -0.370 -3.209
H17 -0.531 1.626 -0.500
C18 -0.811 -0.277 -1.418

Bonds of each atom but hydrogen, with their lengths:
C3: F9 1.379, H15 1.089, H16 1.089, C18 1.515
C4: O7 1.402, H8 1.089, C10 1.525, S14 1.821
O7: C4 1.402, H5 0.966
F9: C3 1.379
C10: H2 1.094, C4 1.525, H17 1.089, C18 1.506
O12: C18 1.212
C13: H1 1.087, H6 1.088, H11 1.087, S14 1.799
S14: C4 1.821, C13 1.799
C18: C3 1.515, C10 1.506, O12 1.212

Double bond: O12=C18

SMILES: CS[C@H](O)CC(=O)CF

Atoms in the order of the SMILES: C13, S14, C4, O7, C10, C18, O12, C3, F9